**Bond dissociation enthalpy by substituent, computed (gas phase, 298.15 K, ±1.8 kJ/mol)**

| substituent | molecule | product | bond dissociation enthalpy (kJ/mol) |
| --- | --- | --- | --- |
| mercapto | NC(Br)CCS | N[CH]CCS + [Br] | 290.9 |
| 4-(trifluoromethyl)phenyl | NC(Br)CCc1ccc(C(F)(F)F)cc1 | N[CH]CCc1ccc(C(F)(F)F)cc1 + [Br] | 291.4 |
| dimethylphosphino | CP(C)CCC(N)Br | CP(C)CC[CH]N + [Br] | 290.5 |
| 4-cyanophenyl | N#Cc1ccc(CCC(N)Br)cc1 | N#Cc1ccc(CC[CH]N)cc1 + [Br] | 288.0 |
| 4-fluorophenyl | NC(Br)CCc1ccc(F)cc1 | N[CH]CCc1ccc(F)cc1 + [Br] | 292.7 |
| H | CCC(N)Br | CC[CH]N + [Br] | 292.8 |

| substituent | molecule | product | bond dissociation enthalpy (kJ/mol) |
| --- | --- | --- | --- |
| chloromethyl | CC(Br)CCCl | CC(Br)[CH]CCl + [H] | 407.3 |
| methoxycarbonyl | COC(=O)CC(C)Br | COC(=O)[CH]C(C)Br + [H] | 391.5 |
| hydroxymethyl | CC(Br)CCO | CC(Br)[CH]CO + [H] | 408.4 |
| carboxy | CC(Br)CC(=O)O | CC(Br)[CH]C(=O)O + [H] | 391.7 |
| 2-hydroxyethyl | CC(Br)CCCO | CC(Br)[CH]CCO + [H] | 399.3 |
| hydroxy | CC(Br)CO | CC(Br)[CH]O + [H] | 390.2 |
| acetoxy | CC(=O)OCC(C)Br | CC(=O)O[CH]C(C)Br + [H] | 398.8 |
| formyl | CC(Br)CC=O | CC(Br)[CH]C=O + [H] | 379.5 |